Relaxed molecules, calculated positions (Å). Atoms in the order of the SMILES, hydrogens last

**CS(=O)(=O)c1ccc(-c2ccc(N)cc2)[nH]1**

atom x y z
C1 -1.269 0.946 -4.399
S2 -0.861 2.173 -3.196
O3 -2.063 2.471 -2.463
O4 -0.126 3.203 -3.865
C5 0.188 1.365 -2.084
C6 1.538 1.094 -2.127
C7 1.841 0.365 -0.956
C8 0.668 0.213 -0.231
C9 0.418 -0.433 1.055
C10 -0.835 -0.958 1.376
C11 -1.069 -1.557 2.604
C12 -0.048 -1.657 3.551
N13 -0.264 -2.310 4.763
C14 1.212 -1.146 3.230
C15 1.437 -0.540 2.005
N16 -0.330 0.811 -0.943
H17 -1.741 0.105 -3.899
H18 -1.962 1.418 -5.092
H19 -0.360 0.642 -4.911
H20 2.210 1.394 -2.912
H21 2.802 -0.029 -0.676
H22 -1.639 -0.922 0.652
H23 -2.046 -1.964 2.827
H24 0.360 -2.033 5.503
H25 -1.221 -2.312 5.071
H26 2.016 -1.217 3.952
H27 2.412 -0.127 1.787
H28 -1.264 1.003 -0.621

Bonds of each atom but hydrogen, with their lengths:
C1: S2 1.766, H17 1.086, H18 1.088, H19 1.087
S2: C1 1.766, O3 1.439, O4 1.431, C5 1.729
O3: S2 1.439
O4: S2 1.431
C5: S2 1.729, C6 1.378, N16 1.370
C6: C5 1.378, C7 1.412, H20 1.076
C7: C6 1.412, C8 1.387, H21 1.076
C8: C7 1.387, C9 1.461, N16 1.364
C9: C8 1.461, C10 1.396, C15 1.397
C10: C9 1.396, C11 1.386, H22 1.083
C11: C10 1.386, C12 1.396, H23 1.082
C12: C11 1.396, N13 1.394, C14 1.397
N13: C12 1.394, H24 1.007, H25 1.005
C14: C12 1.397, C15 1.385, H26 1.083
C15: C9 1.397, C14 1.385, H27 1.081
N16: C5 1.370, C8 1.364, H28 1.006

**C[S@](=O)[C@@H](CO)CB(O)O**

atom x y z
C1 -2.039 1.256 -0.272
S2 -1.134 0.907 1.235
O3 -0.292 2.112 1.489
C4 -0.042 -0.427 0.648
C5 -0.887 -1.684 0.487
O6 0.012 -2.780 0.483
C7 0.819 -0.145 -0.583
B8 2.077 0.835 -0.455
O9 2.131 1.918 0.338
O10 3.189 0.596 -1.219
H11 -1.354 1.621 -1.033
H12 -2.566 0.363 -0.603
H13 -2.755 2.033 -0.015
H14 0.590 -0.579 1.528
H15 -1.443 -1.639 -0.454
H16 -1.602 -1.771 1.311
H17 -0.489 -3.586 0.350
H18 0.187 0.204 -1.406
H19 1.183 -1.125 -0.905
H20 1.299 2.091 0.814
H21 3.120 -0.204 -1.739

Bonds of each atom but hydrogen, with their lengths:
C1: S2 1.792, H11 1.087, H12 1.088, H13 1.087
S2: C1 1.792, O3 1.492, C4 1.821
O3: S2 1.492
C4: S2 1.821, C5 1.523, C7 1.528, H14 1.094
C5: C4 1.523, O6 1.418, H15 1.094, H16 1.094
O6: C5 1.418, H17 0.958
C7: C4 1.528, B8 1.600, H18 1.095, H19 1.094
B8: C7 1.600, O9 1.343, O10 1.370
O9: B8 1.343, H20 0.974
O10: B8 1.370, H21 0.957

C4 [C@@H]: H14, C5, C7 clockwise seen from S2

**C=C(C)[C@H]1CC[C@@H]1O**

atom x y z
C1 -0.929 1.510 1.542
C2 0.115 0.949 0.930
C3 1.442 1.640 0.810
C4 0.051 -0.409 0.312
C5 -1.278 -1.180 0.154
C6 -0.742 -1.729 -1.188
C7 0.234 -0.539 -1.210
O8 1.566 -0.740 -1.623
H9 -0.855 2.497 1.980
H10 -1.878 0.999 1.630
H11 1.742 1.718 -0.235
H12 2.219 1.061 1.313
H13 1.411 2.636 1.246
H14 0.797 -1.065 0.770
H15 -2.114 -0.501 -0.003
H16 -1.536 -1.897 0.928
H17 -0.185 -2.654 -1.042
H18 -1.436 -1.841 -2.017
H19 -0.212 0.323 -1.716
H20 1.589 -0.781 -2.581

Bonds of each atom but hydrogen, with their lengths:
C1: C2 1.334, H9 1.082, H10 1.081
C2: C1 1.334, C3 1.501, C4 1.493
C3: C2 1.501, H11 1.090, H12 1.092, H13 1.088
C4: C2 1.493, C5 1.545, C7 1.538, H14 1.094
C5: C4 1.545, C6 1.546, H15 1.088, H16 1.086
C6: C5 1.546, C7 1.539, H17 1.090, H18 1.087
C7: C4 1.538, C6 1.539, O8 1.409, H19 1.095
O8: C7 1.409, H20 0.959

**O[C@H]([C@H]1CO1)[C@H](O)C[C@@H]1CO1**

atom x y z
O1 2.004 1.642 -0.712
C2 0.797 1.002 -0.354
C3 -0.103 2.048 0.232
C4 -1.020 2.799 -0.617
O5 -1.500 1.732 0.214
C6 1.097 -0.122 0.634
O7 2.093 -0.965 0.066
C8 -0.126 -0.920 1.072
C9 -0.908 -1.480 -0.083
C10 -1.189 -2.908 -0.199
O11 -0.153 -2.315 -0.994
H12 2.652 0.934 -0.809
H13 0.307 0.580 -1.241
H14 0.243 2.507 1.152
H15 -1.340 3.786 -0.314
H16 -1.036 2.590 -1.678
H17 1.563 0.331 1.513
H18 1.632 -1.617 -0.476
H19 -0.789 -0.286 1.662
H20 0.225 -1.731 1.711
H21 -1.569 -0.789 -0.591
H22 -2.047 -3.245 -0.765
H23 -0.836 -3.574 0.579

Bonds of each atom but hydrogen, with their lengths:
O1: C2 1.412, H12 0.965
C2: O1 1.412, C3 1.499, C6 1.526, H13 1.098
C3: C2 1.499, C4 1.458, O5 1.432, H14 1.085
C4: C3 1.458, O5 1.435, H15 1.081, H16 1.082
O5: C3 1.432, C4 1.435
C6: C2 1.526, O7 1.423, C8 1.525, H17 1.093
O7: C6 1.423, H18 0.965
C8: C6 1.525, C9 1.503, H19 1.091, H20 1.091
C9: C8 1.503, C10 1.460, O11 1.448, H21 1.083
C10: C9 1.460, O11 1.434, H22 1.082, H23 1.083
O11: C9 1.448, C10 1.434

C2 [C@H]: H13, C3, C6 anticlockwise seen from O1
C6 [C@H]: H17, O7, C8 anticlockwise seen from C2